## Calculated vibrations (isolated molecules, harmonic)

### C=C[C@H]1CCN[C@@H](CC[C@H]2CC[C@H](OC(F)(F)F)N2)C1, C14H23F3N2O

Vibrational wavenumbers, cm⁻¹: 17, 21, 23, 50, 56, 67, 85, 98, 133, 140, 156, 163, 202, 228, 275, 297, 315, 360, 363, 390, 416, 445, 473, 479, 491, 505, 546, 580, 594, 630, 636, 663, 670, 753, 763, 779, 806, 818, 854, 856, 878, 893, 918, 930, 935, 950, 964, 972, 987, 1004, 1024, 1028, 1039, 1051, 1063, 1073, 1102, 1124, 1137, 1147, 1158, 1162, 1170, 1180, 1195, 1198, 1226, 1258, 1265, 1269, 1280, 1286, 1291, 1301, 1309, 1320, 1329, 1337, 1342, 1344, 1359, 1369, 1377, 1391, 1396, 1403, 1408, 1418, 1427, 1457, 1468, 1473, 1481, 1487, 1492, 1495, 1502, 1509, 1512, 1690, 2978, 2980, 2991, 3001, 3009, 3016, 3026, 3032, 3054, 3060, 3064, 3068, 3088, 3088, 3089, 3118, 3126, 3133, 3147, 3155, 3240, 3475, 3563
Zero-point energy: 970.5 kJ/mol
Entropy at 298.15 K (vibrations below 60 cm^-1 counted as 60): 610.4 J/(mol K)
Rotational constants (GHz): 0.946, 0.091, 0.088

### CN(C)[C@H]1C[C@H](N)OC1=O, C6H12N2O2

Vibrational wavenumbers, cm⁻¹: 63, 106, 123, 175, 254, 259, 280, 324, 368, 385, 394, 442, 499, 527, 645, 695, 716, 801, 826, 872, 935, 964, 1010, 1044, 1067, 1096, 1125, 1148, 1195, 1199, 1208, 1245, 1267, 1304, 1317, 1344, 1376, 1395, 1447, 1462, 1475, 1491, 1493, 1509, 1512, 1526, 1674, 1826, 2958, 3002, 3069, 3086, 3087, 3097, 3100, 3124, 3130, 3139, 3521, 3613
Zero-point energy: 498.5 kJ/mol
Entropy at 298.15 K (vibrations below 60 cm^-1 counted as 60): 407.2 J/(mol K)
Rotational constants (GHz): 2.318, 1.038, 0.868

### CN(C)CC(C)(C)N(C)C, C8H20N2

Vibrational wavenumbers, cm⁻¹: 51, 84, 114, 171, 224, 231, 253, 266, 270, 277, 289, 312, 336, 370, 389, 394, 446, 458, 477, 494, 583, 720, 855, 867, 935, 945, 989, 1006, 1030, 1065, 1072, 1081, 1118, 1124, 1162, 1166, 1188, 1209, 1220, 1253, 1304, 1310, 1314, 1348, 1396, 1404, 1420, 1435, 1441, 1462, 1475, 1484, 1490, 1492, 1494, 1498, 1500, 1507, 1512, 1513, 1520, 1522, 1525, 1528, 2918, 2928, 2942, 2948, 2962, 3035, 3044, 3059, 3072, 3075, 3081, 3082, 3109, 3113, 3116, 3120, 3134, 3140, 3144, 3157
Zero-point energy: 733.1 kJ/mol
Entropy at 298.15 K (vibrations below 60 cm^-1 counted as 60): 449.5 J/(mol K)
Rotational constants (GHz): 1.883, 0.922, 0.812

### C=CC/N=C\C=C\c1ccc([N+](=O)[O-])cc1, C12H12N2O2

Vibrational wavenumbers, cm⁻¹: 17, 28, 49, 55, 77, 98, 126, 155, 198, 248, 268, 289, 333, 403, 416, 421, 468, 476, 531, 543, 626, 644, 667, 680, 697, 761, 836, 839, 847, 877, 887, 921, 937, 954, 981, 991, 996, 999, 1005, 1027, 1032, 1122, 1134, 1147, 1172, 1201, 1235, 1250, 1288, 1314, 1326, 1340, 1346, 1348, 1384, 1412, 1445, 1458, 1520, 1534, 1583, 1642, 1648, 1662, 1682, 1690, 3024, 3079, 3097, 3137, 3142, 3168, 3189, 3197, 3208, 3234, 3235, 3236
Zero-point energy: 575.6 kJ/mol
Entropy at 298.15 K (vibrations below 60 cm^-1 counted as 60): 519.9 J/(mol K)
Rotational constants (GHz): 1.353, 0.189, 0.168

### c1nnc2c(n1)nnc1c(COc3ccon3)nncc12, C11H6N8O2

Vibrational wavenumbers, cm⁻¹: 15, 34, 62, 75, 94, 148, 167, 208, 226, 242, 277, 304, 362, 402, 448, 461, 473, 505, 529, 536, 566, 587, 594, 655, 680, 690, 709, 734, 764, 779, 806, 866, 869, 889, 909, 926, 936, 950, 951, 976, 987, 1002, 1037, 1052, 1072, 1099, 1119, 1162, 1165, 1220, 1253, 1286, 1301, 1306, 1330, 1354, 1391, 1394, 1424, 1471, 1475, 1486, 1491, 1536, 1554, 1579, 1621, 1631, 1640, 3094, 3156, 3209, 3217, 3272, 3301
Zero-point energy: 473.0 kJ/mol
Entropy at 298.15 K (vibrations below 60 cm^-1 counted as 60): 516.7 J/(mol K)
Rotational constants (GHz): 0.657, 0.201, 0.187

### CC(=O)CC(=O)CCC(=O)c1ccco1, C11H12O4

Vibrational wavenumbers, cm⁻¹: 17, 25, 32, 56, 66, 92, 104, 125, 153, 181, 232, 293, 310, 375, 407, 466, 488, 498, 518, 562, 608, 655, 699, 731, 770, 775, 826, 852, 870, 898, 904, 908, 936, 974, 986, 1016, 1030, 1041, 1079, 1113, 1157, 1188, 1190, 1209, 1221, 1249, 1262, 1291, 1345, 1387, 1399, 1404, 1423, 1444, 1448, 1467, 1474, 1486, 1516, 1620, 1729, 1768, 1776, 3042, 3047, 3058, 3072, 3101, 3104, 3118, 3123, 3165, 3264, 3277, 3291
Zero-point energy: 555.0 kJ/mol
Entropy at 298.15 K (vibrations below 60 cm^-1 counted as 60): 524.1 J/(mol K)
Rotational constants (GHz): 1.935, 0.239, 0.229